Tautomeric equilibria, calculated (isolated molecules, 298.15 K, machine-learned potential, ±0.014 eV)

{"tautomer_a": "OC(O)=COCBr", "tautomer_b": "O=C(O)COCBr", "delta_h_a_to_b_ev": -1.095, "delta_g_a_to_b_ev": -1.069, "b_at_equilibrium": ">99"}